Conformers (computed, gas phase, atoms numbered as in the SMILES, hydrogens last, ±0.1 kcal/mol)

C[C@@H]1O[C@@H](NO)[C@]2(C(=O)O)CCCO[C@@H]2S1:

| conformer | shape | ΔE (kcal/mol) |
| --- | --- | --- |
| 1 | O3-C4-N5-O6 -62°; C4-N5-O6-H23 53°; C4-C7-C8-O9 -24°; C7-C8-O10-H24 178°; C1 on C2 axial; N5 on C4 equatorial; C8 on C7 axial; C11 on C7 equatorial; O14 on C15 axial; C4 on C7 axial; C8 on C7 equatorial; S16 on C15 equatorial; hydrogen bond N5-H···O9 2.17 Å | 0.00 |
| 2 | O3-C4-N5-O6 68°; C4-N5-O6-H23 110°; C4-C7-C8-O9 -86°; C7-C8-O10-H24 -180°; C1 on C2 equatorial; N5 on C4 axial; C8 on C7 equatorial; C11 on C7 axial; O14 on C15 equatorial; C4 on C7 equatorial; C8 on C7 axial; S16 on C15 axial | 0.02 |
| 3 | O3-C4-N5-O6 -153°; C4-N5-O6-H23 -117°; C4-C7-C8-O9 95°; C7-C8-O10-H24 176°; C1 on C2 equatorial; N5 on C4 axial; C8 on C7 equatorial; C11 on C7 axial; O14 on C15 equatorial; C4 on C7 equatorial; C8 on C7 axial; S16 on C15 axial | 1.29 |
| 4 | O3-C4-N5-O6 -69°; C4-N5-O6-H23 -126°; C4-C7-C8-O9 157°; C7-C8-O10-H24 -177°; C1 on C2 axial; N5 on C4 equatorial; C8 on C7 axial; C11 on C7 equatorial; O14 on C15 axial; C4 on C7 axial; C8 on C7 equatorial; S16 on C15 equatorial | 1.60 |
| 5 | O3-C4-N5-O6 -49°; C4-N5-O6-H23 -125°; C4-C7-C8-O9 109°; C7-C8-O10-H24 177°; C1 on C2 equatorial; N5 on C4 axial; C8 on C7 equatorial; C11 on C7 axial; O14 on C15 equatorial; C4 on C7 equatorial; C8 on C7 axial; S16 on C15 axial | 1.71 |

C[C@@H]1O[C@H](NO)[C@@]2(C(=O)O)CCCO[C@H]2S1:

| conformer | shape | ΔE (kcal/mol) |
| --- | --- | --- |
| 1 | O3-C4-N5-O6 67°; C4-N5-O6-H23 126°; C4-C7-C8-O9 15°; C7-C8-O10-H24 -178°; hydrogen bond N5-H···O9 2.20 Å | 0.00 |
| 2 | O3-C4-N5-O6 70°; C4-N5-O6-H23 126°; C4-C7-C8-O9 122°; C7-C8-O10-H24 -178° | 0.88 |
| 3 | O3-C4-N5-O6 69°; C4-N5-O6-H23 125°; C4-C7-C8-O9 -60°; C7-C8-O10-H24 -179° | 1.37 |
| 4 | O3-C4-N5-O6 -56°; C4-N5-O6-H23 -107°; C4-C7-C8-O9 -95°; C7-C8-O10-H24 -176°; hydrogen bond O6-H···O9 2.07 Å | 2.59 |
| 5 | O3-C4-N5-O6 -56°; C4-N5-O6-H23 -110°; C4-C7-C8-O9 88°; C7-C8-O10-H24 -179° | 3.60 |

C[Si](C)(CC(N)=O)N1C[C@@H]2SCC[C@@]23NCOCC[C@H]13:

| conformer | shape | ΔE (kcal/mol) |
| --- | --- | --- |
| 1 | C1-Si2-C4-C5 -77°; Si2-C4-C5-N6 90°; C4-C5-N6-H29 175°; C1-Si2-N8-C9 28° | 0.00 |
| 2 | C1-Si2-C4-C5 150°; Si2-C4-C5-N6 84°; C4-C5-N6-H29 19°; C1-Si2-N8-C9 133° | 0.36 |
| 3 | C1-Si2-C4-C5 -168°; Si2-C4-C5-N6 -63°; C4-C5-N6-H29 171°; C1-Si2-N8-C9 -52° | 1.53 |
| 4 | C1-Si2-C4-C5 -173°; Si2-C4-C5-N6 -96°; C4-C5-N6-H29 -173°; C1-Si2-N8-C9 59° | 1.73 |
| 5 | C1-Si2-C4-C5 -38°; Si2-C4-C5-N6 105°; C4-C5-N6-H29 180°; C1-Si2-N8-C9 -65° | 2.23 |